Reaction energies, computed (isolated molecules, 298.15 K, ±3 kJ/mol)

| reaction | type | ΔH (kJ/mol) | ΔG (kJ/mol) |
| --- | --- | --- | --- |
| CN(C=O)CCCO + ClCl -> O=CN(CCl)CCCO + Cl | chlorination of a saturated carbon | -114 | -113 |
| CN(C=O)CCCO + C -> CCCO + CN(C)C=O | exchange of groups with methane | 37 | 21 |
| CN(C=O)CCCO -> CN(C=O)CCC=O + [H][H] | loss of hydrogen from the alcohol | 84 | 44 |
| CN(C=O)CCCO + O -> CNCCCO + O=CO | hydrolysis of the C(=O)-N bond | 45 | 37 |
| CN(C=O)CCCO + C -> CCN(C)C=O + CCO | exchange of groups with methane | 30 | 15 |
| CN(C=O)CCCO + ClCl -> CN(C=O)C(Cl)CCO + Cl | chlorination of a saturated carbon | -113 | -112 |
| CN(C=O)CCCO + OO -> CN(CCCO)C(=O)O + O | oxidation of the C(=O)-H group with hydrogen peroxide | -327 | -327 |
| CN(C=O)CCCO -> C=CCN(C)C=O + O | loss of water | 55 | 3 |
| CN(C)CNC(=O)C(N)[N+](=O)[O-] + ClCl -> CN(C)C(Cl)NC(=O)C(N)[N+](=O)[O-] + Cl | chlorination of a saturated carbon | -133 | -132 |
| CN(C)CNC(=O)C(N)[N+](=O)[O-] + C -> CC(N)[N+](=O)[O-] + CN(C)CNC=O | exchange of groups with methane | 18 | 5 |
| CN(C)CNC(=O)C(N)[N+](=O)[O-] + O -> CN(C)CN + NC(C(=O)O)[N+](=O)[O-] | hydrolysis of the C(=O)-N bond | 40 | 31 |
| CN(C)CNC(=O)C(N)[N+](=O)[O-] + 3 [H][H] -> CN(C)CNC(=O)C(N)N + 2 O | reduction of the nitro group with hydrogen | -453 | -440 |
| CN(C)CNC(=O)C(N)[N+](=O)[O-] + ClCl -> CN(C)CNC(=O)C(N)(Cl)[N+](=O)[O-] + Cl | chlorination of a saturated carbon | -112 | -109 |
| CN(C)CNC(=O)C(N)[N+](=O)[O-] + C -> CC(=O)NCN(C)C + NC[N+](=O)[O-] | exchange of groups with methane | 16 | 0 |
| CC(C)C1CCSCC1 + ClCl -> CC(C)C1CCSC(Cl)C1 + Cl | chlorination of a saturated carbon | -126 | -123 |
| CC(C)C1CCSCC1 + C -> CC + CCC1CCSCC1 | exchange of groups with methane | 12 | 7 |
| CC(C)C1CCSCC1 + ClCl -> CC(C)(Cl)C1CCSCC1 + Cl | chlorination of a saturated carbon | -139 | -134 |
| CC(C)C1CCSCC1 + OO -> CC(C)C1CCS(=O)CC1 + O | oxidation of the sulfur atom with hydrogen peroxide | -222 | -216 |
| C=C(C)C(O)C(=O)Cc1ccc(Cl)cc1 + Br -> CC(C)(Br)C(O)C(=O)Cc1ccc(Cl)cc1 | addition of hydrogen bromide to the C=C bond | -70 | -21 |
| C=C(C)C(O)C(=O)Cc1ccc(Cl)cc1 + [H][H] -> CC(C)C(O)C(=O)Cc1ccc(Cl)cc1 | hydrogenation of the C=C bond | -120 | -82 |
| C=C(C)C(O)C(=O)Cc1ccc(Cl)cc1 + C=CC=C -> CC1(C(O)C(=O)Cc2ccc(Cl)cc2)CC=CCC1 | Diels-Alder reaction with 1,3-butadiene | -145 | -79 |
| C=C(C)C(O)C(=O)Cc1ccc(Cl)cc1 + O -> C=C(C)C(O)C(O)(O)Cc1ccc(Cl)cc1 | hydration of the carbonyl group | -26 | 23 |
| C=C(C)C(O)C(=O)Cc1ccc(Cl)cc1 + ClCl -> C=C(C)C(O)C(=O)Cc1ccc(Cl)c(Cl)c1 + Cl | chlorination of the aromatic ring | -114 | -111 |
| C=C(C)C(O)C(=O)Cc1ccc(Cl)cc1 + O -> CC(CO)C(O)C(=O)Cc1ccc(Cl)cc1 | addition of water to the C=C bond | -25 | 21 |
| C=C(C)C(O)C(=O)Cc1ccc(Cl)cc1 + C -> C=CC(O)C(=O)Cc1ccc(Cl)cc1 + CC | exchange of groups with methane | 33 | 27 |
| C=C(C)C(O)C(=O)Cc1ccc(Cl)cc1 + Cl -> CC(C)(Cl)C(O)C(=O)Cc1ccc(Cl)cc1 | addition of hydrogen chloride to the C=C bond | -65 | -17 |
| C=Cc1ccncc1SC + Br -> CSc1cnccc1CCBr | addition of hydrogen bromide to the C=C bond | -64 | -19 |
| C=Cc1ccncc1SC + OO -> C=Cc1ccncc1S(C)=O + O | oxidation of the sulfur atom with hydrogen peroxide | -207 | -200 |
| C=Cc1ccncc1SC + C=CC=C -> CSc1cnccc1C1CC=CCC1 | Diels-Alder reaction with 1,3-butadiene | -158 | -96 |
| C=Cc1ccncc1SC + Br -> CSc1cnccc1C(C)Br | addition of hydrogen bromide to the C=C bond | -68 | -23 |
| C=Cc1ccncc1SC + ClCl -> C=Cc1ccnc(Cl)c1SC + Cl | chlorination of the aromatic ring | -121 | -118 |
| C=Cc1ccncc1SC + ClCl -> C=Cc1ccncc1SCCl + Cl | chlorination of a saturated carbon | -113 | -109 |
| C=Cc1ccncc1SC + O -> CSc1cnccc1CCO | addition of water to the C=C bond | -31 | 15 |
| C=Cc1ccncc1SC + O -> CSc1cnccc1C(C)O | addition of water to the C=C bond | -41 | 8 |
| NNc1ccoc1 + O[N+](=O)[O-] -> NNc1ccoc1[N+](=O)[O-] + O | nitration of the aromatic ring with nitric acid | -131 | -125 |
| NNc1ccoc1 + O[N+](=O)[O-] -> NNc1cocc1[N+](=O)[O-] + O | nitration of the aromatic ring with nitric acid | -121 | -115 |
| NNc1ccoc1 + ClCl -> NNc1ccoc1Cl + Cl | chlorination of the aromatic ring | -109 | -109 |
| NNc1ccoc1 + ClCl -> NNc1coc(Cl)c1 + Cl | chlorination of the aromatic ring | -112 | -110 |
| Clc1cccc(Br)c1 + O[N+](=O)[O-] -> O=[N+]([O-])c1cc(Cl)cc(Br)c1 + O | nitration of the aromatic ring with nitric acid | -115 | -110 |
| Clc1cccc(Br)c1 + Cl -> Clc1cccc(Cl)c1 + Br | exchange of bromine for chlorine | 4 | 6 |
| Clc1cccc(Br)c1 + ClCl -> Clc1cc(Cl)cc(Br)c1 + Cl | chlorination of the aromatic ring | -117 | -114 |
| Clc1cccc(Br)c1 + ClCl -> Clc1cccc(Br)c1Cl + Cl | chlorination of the aromatic ring | -105 | -102 |
| Clc1cccc(Br)c1 + O[N+](=O)[O-] -> O=[N+]([O-])c1ccc(Cl)cc1Br + O | nitration of the aromatic ring with nitric acid | -94 | -88 |
| O=C(NCCc1ccccc1)NCC1CC1 + O -> NCCc1ccccc1 + O=C(O)NCC1CC1 | hydrolysis of the C(=O)-N bond | 17 | 4 |
| O=C(NCCc1ccccc1)NCC1CC1 + O[N+](=O)[O-] -> O=C(NCCc1ccccc1[N+](=O)[O-])NCC1CC1 + O | nitration of the aromatic ring with nitric acid | -125 | -117 |
| O=C(NCCc1ccccc1)NCC1CC1 + C -> CCNC(=O)NCC1CC1 + Cc1ccccc1 | exchange of groups with methane | 17 | -1 |
| O=C(NCCc1ccccc1)NCC1CC1 + O[N+](=O)[O-] -> O=C(NCCc1cccc([N+](=O)[O-])c1)NCC1CC1 + O | nitration of the aromatic ring with nitric acid | -135 | -129 |
| O=C(NCCc1ccccc1)NCC1CC1 + O -> NCC1CC1 + O=C(O)NCCc1ccccc1 | hydrolysis of the C(=O)-N bond | 15 | 4 |
| O=C(NCCc1ccccc1)NCC1CC1 + [H][H] -> CC(C)CNC(=O)NCCc1ccccc1 | opening of the three-membered ring with hydrogen | -163 | -133 |
| O=C(NCCc1ccccc1)NCC1CC1 + ClCl -> O=C(NCCc1ccccc1)NCC1(Cl)CC1 + Cl | chlorination of a saturated carbon | -139 | -136 |
| O=C(NCCc1ccccc1)NCC1CC1 + C -> CCc1ccccc1 + CNC(=O)NCC1CC1 | exchange of groups with methane | 25 | 7 |
| C#CCCC(=O)OC(=O)CC + C -> C#C + CCCC(=O)OC(=O)CC | exchange of groups with methane | 27 | 27 |
| C#CCCC(=O)OC(=O)CC + ClCl -> C#CCC(Cl)C(=O)OC(=O)CC + Cl | chlorination of a saturated carbon | -104 | -100 |
| C#CCCC(=O)OC(=O)CC + C -> C#CCCC(=O)OC=O + CCC | exchange of groups with methane | 33 | 24 |
| C#CCCC(=O)OC(=O)CC + O -> C#CCCC(=O)O + CCC(=O)O | hydrolysis of the C(=O)-O bond | -45 | -52 |
| C#CCCC(=O)OC(=O)CC + [H][H] -> C=CCCC(=O)OC(=O)CC | hydrogenation of the C#C bond to C=C | -169 | -131 |
| C#CCCC(=O)OC(=O)CC + ClCl -> C#CCCC(=O)OC(=O)C(C)Cl + Cl | chlorination of a saturated carbon | -110 | -104 |
| O=[N+]([O-])C1CCCC1O -> O=[N+]([O-])C1C=CCC1 + O | loss of water | 37 | -10 |
| O=[N+]([O-])C1CCCC1O -> O=C1CCCC1[N+](=O)[O-] + [H][H] | loss of hydrogen from the alcohol | 73 | 35 |
| O=[N+]([O-])C1CCCC1O + 3 [H][H] -> NC1CCCC1O + 2 O | reduction of the nitro group with hydrogen | -438 | -424 |
| O=[N+]([O-])C1CCCC1O + ClCl -> O=[N+]([O-])C1CCC(Cl)C1O + Cl | chlorination of a saturated carbon | -127 | -123 |
| O=[N+]([O-])C1CCCC1O + ClCl -> O=[N+]([O-])C1C(O)CCC1Cl + Cl | chlorination of a saturated carbon | -118 | -115 |
| O=[N+]([O-])C1CCCC1O -> O=[N+]([O-])C1=CCCC1 + O | loss of water | 44 | -4 |
| O=C(O)C1CCC(S)CC1 -> SC1CCCCC1 + O=C=O | loss of carbon dioxide | -23 | -67 |
| O=C(O)C1CCC(S)CC1 + CN -> CNC(=O)C1CCC(S)CC1 + O | condensation of the acid with methylamine | -27 | -25 |
| O=C(O)C1CCC(S)CC1 + ClCl -> O=C(O)C1CCC(S)C(Cl)C1 + Cl | chlorination of a saturated carbon | -129 | -126 |
| O=C(O)C1CCC(S)CC1 + ClCl -> O=C(O)C1CCC(S)CC1Cl + Cl | chlorination of a saturated carbon | -128 | -124 |
| O=C(O)C1CCC(S)CC1 + C -> CC1CCC(S)CC1 + O=CO | exchange of groups with methane | 36 | 29 |
| O=C(O)C1CCC(S)CC1 + CO -> COC(=O)C1CCC(S)CC1 + O | esterification with methanol | -21 | -16 |
| Nc1ccnc(S)c1 + O[N+](=O)[O-] -> Nc1cc(S)ncc1[N+](=O)[O-] + O | nitration of the aromatic ring with nitric acid | -130 | -125 |
| Nc1ccnc(S)c1 + ClCl -> Nc1ccnc(S)c1Cl + Cl | chlorination of the aromatic ring | -124 | -121 |
| Nc1ccnc(S)c1 + ClCl -> Nc1cc(S)ncc1Cl + Cl | chlorination of the aromatic ring | -123 | -121 |
| Nc1ccnc(S)c1 + O[N+](=O)[O-] -> Nc1ccnc(S)c1[N+](=O)[O-] + O | nitration of the aromatic ring with nitric acid | -119 | -111 |